Reaction thermochemistry (calculated, isolated molecules, 298.15 K, ±4 kJ/mol)

reaction	type	reaction enthalpy (kJ/mol)	Gibbs energy of reaction (kJ/mol)
CC(C)c1ccc(Cc2ccccc2)nn1 + ClCl -> CC(CCl)c1ccc(Cc2ccccc2)nn1 + Cl	chlorination of a saturated carbon	-122	-119